## Vibrations (computed, isolated molecules, harmonic)

### CCO[C@]12CCCC[C@H]1[C@H](C(=O)OB(O)O)CCS2, C12H21BO5S

Vibrational wavenumbers, cm⁻¹: 39, 44, 60, 68, 82, 118, 136, 142, 164, 171, 196, 224, 245, 254, 275, 296, 326, 342, 360, 378, 400, 401, 421, 456, 472, 487, 520, 532, 551, 623, 632, 672, 681, 708, 761, 788, 806, 827, 841, 851, 861, 872, 901, 924, 936, 954, 969, 980, 1029, 1033, 1047, 1065, 1081, 1102, 1114, 1121, 1131, 1139, 1147, 1171, 1178, 1190, 1193, 1214, 1251, 1262, 1290, 1301, 1307, 1310, 1326, 1337, 1368, 1374, 1382, 1389, 1394, 1397, 1401, 1403, 1414, 1431, 1474, 1482, 1487, 1487, 1489, 1493, 1494, 1506, 1509, 1532, 1764, 3019, 3020, 3022, 3024, 3035, 3041, 3043, 3045, 3053, 3066, 3072, 3078, 3082, 3087, 3092, 3099, 3126, 3129, 3129, 3683, 3886
Zero-point energy: 888.7 kJ/mol
Entropy at 298.15 K (vibrations below 60 cm^-1 counted as 60): 581.0 J/(mol K)
Rotational constants (GHz): 0.505, 0.273, 0.263

### CCO[C@]12CCCC[C@@H]1[C@@H](C(=O)OB(O)O)CCS2, C12H21BO5S

Vibrational wavenumbers, cm⁻¹: 23, 38, 42, 54, 84, 104, 119, 138, 141, 162, 174, 218, 246, 258, 278, 291, 297, 319, 364, 372, 387, 406, 410, 446, 476, 477, 507, 533, 580, 620, 669, 680, 698, 720, 761, 797, 811, 828, 831, 848, 873, 881, 903, 934, 940, 951, 977, 990, 1019, 1023, 1041, 1066, 1085, 1102, 1107, 1112, 1130, 1141, 1145, 1160, 1173, 1184, 1190, 1218, 1254, 1276, 1297, 1304, 1314, 1319, 1328, 1341, 1363, 1372, 1375, 1385, 1390, 1394, 1398, 1401, 1403, 1432, 1483, 1487, 1489, 1492, 1492, 1493, 1496, 1504, 1509, 1529, 1767, 3010, 3022, 3029, 3037, 3039, 3046, 3047, 3052, 3057, 3067, 3075, 3083, 3086, 3094, 3098, 3110, 3122, 3128, 3131, 3682, 3886
Zero-point energy: 888.5 kJ/mol
Entropy at 298.15 K (vibrations below 60 cm^-1 counted as 60): 589.5 J/(mol K)
Rotational constants (GHz): 0.570, 0.217, 0.205

### CCO[C@]12CCCC[C@H]1C[C@H](/C=N/O)C2, C12H21NO2

Vibrational wavenumbers, cm⁻¹: 25, 59, 65, 110, 142, 158, 182, 197, 218, 262, 275, 283, 317, 332, 359, 389, 416, 428, 448, 469, 494, 523, 588, 621, 727, 770, 808, 825, 837, 872, 886, 886, 916, 931, 943, 966, 974, 996, 1000, 1025, 1055, 1071, 1083, 1096, 1113, 1131, 1146, 1168, 1170, 1180, 1191, 1231, 1244, 1258, 1269, 1283, 1291, 1303, 1310, 1314, 1316, 1345, 1352, 1372, 1379, 1382, 1393, 1394, 1403, 1431, 1442, 1483, 1489, 1492, 1494, 1496, 1500, 1506, 1511, 1536, 1703, 3003, 3016, 3021, 3022, 3030, 3039, 3047, 3052, 3061, 3066, 3072, 3074, 3077, 3083, 3084, 3107, 3108, 3113, 3126, 3132, 3848
Zero-point energy: 844.7 kJ/mol
Entropy at 298.15 K (vibrations below 60 cm^-1 counted as 60): 506.7 J/(mol K)
Rotational constants (GHz): 0.831, 0.418, 0.319

### CCO[C@]12CCCC[C@H]1C[C@H](/C=N\O)C2, C12H21NO2

Vibrational wavenumbers, cm⁻¹: 40, 46, 59, 79, 124, 143, 165, 195, 231, 253, 293, 299, 308, 343, 372, 383, 421, 451, 469, 517, 539, 597, 617, 638, 730, 734, 804, 828, 853, 860, 873, 882, 893, 920, 931, 942, 953, 1007, 1020, 1041, 1056, 1067, 1094, 1106, 1123, 1123, 1144, 1168, 1171, 1183, 1190, 1207, 1223, 1274, 1283, 1294, 1308, 1312, 1315, 1328, 1330, 1341, 1363, 1369, 1377, 1388, 1394, 1395, 1402, 1409, 1432, 1485, 1489, 1491, 1493, 1497, 1503, 1508, 1514, 1533, 1700, 2999, 3024, 3025, 3030, 3032, 3033, 3037, 3038, 3048, 3063, 3070, 3072, 3077, 3079, 3086, 3094, 3114, 3128, 3134, 3165, 3845
Zero-point energy: 845.9 kJ/mol
Entropy at 298.15 K (vibrations below 60 cm^-1 counted as 60): 509.5 J/(mol K)
Rotational constants (GHz): 0.908, 0.388, 0.311

### CCO[C@@]12CCCC[C@H]1CCCC2, C12H22O

Vibrational wavenumbers, cm⁻¹: 41, 77, 135, 145, 154, 224, 258, 264, 290, 317, 332, 362, 385, 413, 423, 484, 513, 518, 562, 599, 723, 796, 810, 827, 851, 861, 878, 894, 912, 922, 944, 999, 1001, 1007, 1029, 1045, 1072, 1098, 1104, 1114, 1143, 1146, 1160, 1171, 1185, 1190, 1192, 1206, 1260, 1277, 1296, 1303, 1311, 1324, 1330, 1364, 1371, 1376, 1378, 1387, 1387, 1394, 1400, 1402, 1402, 1430, 1481, 1487, 1487, 1490, 1491, 1492, 1498, 1504, 1506, 1509, 1534, 2988, 2999, 3012, 3013, 3022, 3030, 3030, 3032, 3033, 3034, 3036, 3046, 3067, 3070, 3071, 3073, 3077, 3080, 3083, 3086, 3127, 3131
Zero-point energy: 854.1 kJ/mol
Entropy at 298.15 K (vibrations below 60 cm^-1 counted as 60): 455.3 J/(mol K)
Rotational constants (GHz): 0.897, 0.807, 0.573

### CCO[C@]12CCCC[C@H]1O[C@@H](C)CCS2, C12H22O2S

Vibrational wavenumbers, cm⁻¹: 47, 80, 108, 117, 141, 152, 191, 200, 212, 234, 242, 257, 283, 306, 328, 333, 381, 408, 416, 464, 491, 506, 531, 569, 619, 659, 692, 781, 814, 827, 835, 863, 884, 918, 926, 940, 947, 972, 994, 1034, 1051, 1081, 1084, 1097, 1101, 1112, 1138, 1149, 1156, 1165, 1172, 1190, 1208, 1238, 1248, 1254, 1274, 1293, 1308, 1324, 1331, 1341, 1360, 1367, 1374, 1381, 1387, 1401, 1406, 1413, 1427, 1428, 1458, 1470, 1490, 1492, 1493, 1495, 1504, 1508, 1510, 1520, 1536, 2983, 3015, 3022, 3030, 3039, 3040, 3044, 3046, 3050, 3054, 3055, 3060, 3080, 3080, 3097, 3107, 3109, 3112, 3120, 3126, 3127, 3129
Zero-point energy: 867.1 kJ/mol
Entropy at 298.15 K (vibrations below 60 cm^-1 counted as 60): 510.8 J/(mol K)
Rotational constants (GHz): 0.624, 0.524, 0.387